Conformers, computed (gas phase, atoms numbered as in the SMILES, hydrogens last, ±0.4 kJ/mol)

**C/N=C(/CC#N)C[N+](=O)[O-]**

{"conformer": "1", "shape": "N2-C3-C4-C5 -123°; N2-C3-C7-N8 -86°; C3-C7-N8-O9 -66°", "energy_above_the_lowest_kj_per_mol": 0.0}
{"conformer": "2", "shape": "N2-C3-C4-C5 -133°; N2-C3-C7-N8 62°; C3-C7-N8-O9 -151°", "energy_above_the_lowest_kj_per_mol": 7.0}
{"conformer": "3", "shape": "N2-C3-C4-C5 -98°; N2-C3-C7-N8 134°; C3-C7-N8-O9 -91°", "energy_above_the_lowest_kj_per_mol": 15.5}

**C/N=C(/CC#N)Cc1ccc(F)cc1**

{"conformer": "1", "shape": "N2-C3-C4-C5 -133°; N2-C3-C7-C8 -118°; C3-C7-C8-C9 70°", "energy_above_the_lowest_kj_per_mol": 0.0}
{"conformer": "2", "shape": "N2-C3-C4-C5 -131°; N2-C3-C7-C8 -123°; C3-C7-C8-C9 70°", "energy_above_the_lowest_kj_per_mol": 0.0}
{"conformer": "3", "shape": "N2-C3-C4-C5 -132°; N2-C3-C7-C8 -124°; C3-C7-C8-C9 -109°", "energy_above_the_lowest_kj_per_mol": 0.1}
{"conformer": "4", "shape": "N2-C3-C4-C5 -124°; N2-C3-C7-C8 61°; C3-C7-C8-C9 -130°", "energy_above_the_lowest_kj_per_mol": 4.5}

**C/N=C(/CC#N)Cc1ccccc1**

{"conformer": "1", "shape": "N2-C3-C4-C5 -131°; N2-C3-C7-C8 -124°; C3-C7-C8-C9 -109°", "energy_above_the_lowest_kj_per_mol": 0.0}
{"conformer": "2", "shape": "N2-C3-C4-C5 -130°; N2-C3-C7-C8 -123°; C3-C7-C8-C9 -109°", "energy_above_the_lowest_kj_per_mol": 0.0}
{"conformer": "3", "shape": "N2-C3-C4-C5 -124°; N2-C3-C7-C8 60°; C3-C7-C8-C9 51°", "energy_above_the_lowest_kj_per_mol": 4.9}

**C/N=C(/CC#N)Cc1cccs1**

{"conformer": "1", "shape": "N2-C3-C4-C5 -133°; N2-C3-C7-C8 -123°; C3-C7-C8-C9 -106°", "energy_above_the_lowest_kj_per_mol": 0.0}
{"conformer": "2", "shape": "N2-C3-C4-C5 -122°; N2-C3-C7-C8 -96°; C3-C7-C8-C9 28°", "energy_above_the_lowest_kj_per_mol": 3.5}
{"conformer": "3", "shape": "N2-C3-C4-C5 -126°; N2-C3-C7-C8 -82°; C3-C7-C8-C9 101°", "energy_above_the_lowest_kj_per_mol": 5.8}
{"conformer": "4", "shape": "N2-C3-C4-C5 123°; N2-C3-C7-C8 -64°; C3-C7-C8-C9 -46°", "energy_above_the_lowest_kj_per_mol": 6.1}
{"conformer": "5", "shape": "N2-C3-C4-C5 130°; N2-C3-C7-C8 -63°; C3-C7-C8-C9 124°", "energy_above_the_lowest_kj_per_mol": 8.4}

**C/N=C(\CC#N)Cc1cccs1**

{"conformer": "1", "shape": "N2-C3-C4-C5 -138°; N2-C3-C7-C8 -121°; C3-C7-C8-C9 -109°", "energy_above_the_lowest_kj_per_mol": 0.0}
{"conformer": "2", "shape": "N2-C3-C4-C5 -63°; N2-C3-C7-C8 120°; C3-C7-C8-C9 -45°", "energy_above_the_lowest_kj_per_mol": 2.9}
{"conformer": "3", "shape": "N2-C3-C4-C5 -87°; N2-C3-C7-C8 -116°; C3-C7-C8-C9 62°", "energy_above_the_lowest_kj_per_mol": 3.7}
{"conformer": "4", "shape": "N2-C3-C4-C5 85°; N2-C3-C7-C8 115°; C3-C7-C8-C9 -58°", "energy_above_the_lowest_kj_per_mol": 3.7}
{"conformer": "5", "shape": "N2-C3-C4-C5 106°; N2-C3-C7-C8 116°; C3-C7-C8-C9 -65°", "energy_above_the_lowest_kj_per_mol": 4.1}

**C/N=C(/CC(=O)O)B(O)O**

{"conformer": "1", "shape": "N2-C3-C4-C5 -106°; C3-C4-C5-O6 -26°; C4-C5-O7-H16 178°; N2-C3-B8-O9 125°; C3-B8-O9-H17 -1°; hydrogen bond O9-H···O6 1.83 Å", "energy_above_the_lowest_kj_per_mol": 0.0}
{"conformer": "2", "shape": "N2-C3-C4-C5 -88°; C3-C4-C5-O6 -96°; C4-C5-O7-H16 -8°; N2-C3-B8-O9 -45°; C3-B8-O9-H17 -178°; hydrogen bond O10-H···O6 2.01 Å", "energy_above_the_lowest_kj_per_mol": 13.5}
{"conformer": "3", "shape": "N2-C3-C4-C5 -117°; C3-C4-C5-O6 153°; C4-C5-O7-H16 -178°; N2-C3-B8-O9 -128°; C3-B8-O9-H17 -178°", "energy_above_the_lowest_kj_per_mol": 19.3}
{"conformer": "4", "shape": "N2-C3-C4-C5 -86°; C3-C4-C5-O6 130°; C4-C5-O7-H16 180°; N2-C3-B8-O9 -58°; C3-B8-O9-H17 2°", "energy_above_the_lowest_kj_per_mol": 22.2}
{"conformer": "5", "shape": "N2-C3-C4-C5 -87°; C3-C4-C5-O6 -92°; C4-C5-O7-H16 -7°; N2-C3-B8-O9 -50°; C3-B8-O9-H17 0°; hydrogen bond O10-H···O6 2.02 Å", "energy_above_the_lowest_kj_per_mol": 26.2}